## Tautomeric equilibria, computed (isolated molecules, 298.15 K, ±0.2 to 0.9 kcal/mol)

{"tautomer_a": "CSCN=C(O)c1ccccc1", "tautomer_b": "CSCNC(=O)c1ccccc1", "delta_h_a_to_b_kcal_per_mol": -11.5, "delta_g_a_to_b_kcal_per_mol": -11.8}
{"tautomer_a": "CN(C)c1ncc(CN)[nH]1", "tautomer_b": "CN(C)c1nc(CN)c[nH]1", "delta_h_a_to_b_kcal_per_mol": 0.3, "delta_g_a_to_b_kcal_per_mol": 0.0}
{"tautomer_a": "CC#CC1N=C(O)C1Cl", "tautomer_b": "CC#CC1NC(=O)C1Cl", "delta_h_a_to_b_kcal_per_mol": -14.6, "delta_g_a_to_b_kcal_per_mol": -14.7}
{"tautomer_a": "CC#CC1NC(O)=C1Cl", "tautomer_b": "CC#CC1NC(=O)C1Cl", "delta_h_a_to_b_kcal_per_mol": -29.5, "delta_g_a_to_b_kcal_per_mol": -29.4}
{"tautomer_a": "CS(=O)(=O)CC(O)=Nc1cccc(C2CC2)c1", "tautomer_b": "CS(=O)(=O)CC(=O)Nc1cccc(C2CC2)c1", "delta_h_a_to_b_kcal_per_mol": -11.7, "delta_g_a_to_b_kcal_per_mol": -12.1}
{"tautomer_a": "CS(=O)(=O)C=C(O)Nc1cccc(C2CC2)c1", "tautomer_b": "CS(=O)(=O)CC(=O)Nc1cccc(C2CC2)c1", "delta_h_a_to_b_kcal_per_mol": -15.3, "delta_g_a_to_b_kcal_per_mol": -15.6}
{"tautomer_a": "C=C(O)OB(O)c1nnc(N=C(O)C2C=NC(OC)=C2)s1", "tautomer_b": "COc1cc(C(=O)Nc2nnc(B(O)OC(C)=O)s2)c[nH]1", "delta_h_a_to_b_kcal_per_mol": -49.2, "delta_g_a_to_b_kcal_per_mol": -50.1}
{"tautomer_a": "C=C(O)OB(O)c1nnc(N=C(O)c2c[nH]c(OC)c2)s1", "tautomer_b": "COc1cc(C(=O)Nc2nnc(B(O)OC(C)=O)s2)c[nH]1", "delta_h_a_to_b_kcal_per_mol": -30.9, "delta_g_a_to_b_kcal_per_mol": -31.4}
{"tautomer_a": "C=C(O)OB(O)c1n[nH]c(=NC(=O)c2c[nH]c(OC)c2)s1", "tautomer_b": "COc1cc(C(=O)Nc2nnc(B(O)OC(C)=O)s2)c[nH]1", "delta_h_a_to_b_kcal_per_mol": -27.6, "delta_g_a_to_b_kcal_per_mol": -28.4}
{"tautomer_a": "COC1=CC(C(=O)Nc2nnc(B(O)OC(C)=O)s2)C=N1", "tautomer_b": "COc1cc(C(=O)Nc2nnc(B(O)OC(C)=O)s2)c[nH]1", "delta_h_a_to_b_kcal_per_mol": -17.2, "delta_g_a_to_b_kcal_per_mol": -17.0}
{"tautomer_a": "C=C1NC=C(NC(C)(C)C)N=C1CO", "tautomer_b": "Cc1ncc(NC(C)(C)C)nc1CO", "delta_h_a_to_b_kcal_per_mol": -25.7, "delta_g_a_to_b_kcal_per_mol": -26.6}
{"tautomer_a": "Cc1ncc(=NC(C)(C)C)[nH]c1CO", "tautomer_b": "Cc1ncc(NC(C)(C)C)nc1CO", "delta_h_a_to_b_kcal_per_mol": -18.7, "delta_g_a_to_b_kcal_per_mol": -18.7}
{"tautomer_a": "CN(C)CC=CC(O)=CN", "tautomer_b": "CN(C)CC=CC(=O)CN", "delta_h_a_to_b_kcal_per_mol": -5.1, "delta_g_a_to_b_kcal_per_mol": -6.1}
{"tautomer_a": "CN(C)CC=CC(O)C=N", "tautomer_b": "CN(C)CC=CC(=O)CN", "delta_h_a_to_b_kcal_per_mol": -9.3, "delta_g_a_to_b_kcal_per_mol": -11.3}
{"tautomer_a": "CNC(=N)S", "tautomer_b": "CNC(N)=S", "delta_h_a_to_b_kcal_per_mol": -11.0, "delta_g_a_to_b_kcal_per_mol": -10.7}
{"tautomer_a": "CN=C(N)S", "tautomer_b": "CNC(N)=S", "delta_h_a_to_b_kcal_per_mol": -11.2, "delta_g_a_to_b_kcal_per_mol": -11.2}
{"tautomer_a": "C=C(O)OCNc1cccc(N(C)C)c1", "tautomer_b": "CC(=O)OCNc1cccc(N(C)C)c1", "delta_h_a_to_b_kcal_per_mol": -27.4, "delta_g_a_to_b_kcal_per_mol": -28.0}
{"tautomer_a": "C#Cc1cccc(C(O)=CC(C)(C)C)c1", "tautomer_b": "C#Cc1cccc(C(=O)CC(C)(C)C)c1", "delta_h_a_to_b_kcal_per_mol": -12.1, "delta_g_a_to_b_kcal_per_mol": -11.9}
{"tautomer_a": "N=c1ccc2ccc(CN)[nH]c-2c1", "tautomer_b": "NCc1ccc2ccc(N)cc2n1", "delta_h_a_to_b_kcal_per_mol": -22.7, "delta_g_a_to_b_kcal_per_mol": -23.2}
{"tautomer_a": "C=C(O)NCC=C=CC(F)(F)F", "tautomer_b": "CC(=O)NCC=C=CC(F)(F)F", "delta_h_a_to_b_kcal_per_mol": -25.2, "delta_g_a_to_b_kcal_per_mol": -25.8}
{"tautomer_a": "CC(O)=NCC=C=CC(F)(F)F", "tautomer_b": "CC(=O)NCC=C=CC(F)(F)F", "delta_h_a_to_b_kcal_per_mol": -13.1, "delta_g_a_to_b_kcal_per_mol": -13.3}